Calculated bond strengths (isolated molecules, 298.15 K, ±0.5 kcal/mol)

CN(C)C(F)CCC(=O)O:

{"bond": "C-F", "radicals_formed": "CN(C)[CH]CCC(=O)O + [F]", "bond_dissociation_enthalpy_kcal_per_mol": 113.8}
{"bond": "C-O", "radicals_formed": "CN(C)C(F)CC[C]=O + [OH]", "bond_dissociation_enthalpy_kcal_per_mol": 109.8}
{"bond": "O-H", "radicals_formed": "CN(C)C(F)CCC([O])=O + [H]", "bond_dissociation_enthalpy_kcal_per_mol": 109.8}
{"bond": "C-H", "radicals_formed": "CN(C)C(F)[CH]CC(=O)O + [H]", "bond_dissociation_enthalpy_kcal_per_mol": 100.6}
{"bond": "C-H", "radicals_formed": "CN(C)[C](F)CCC(=O)O + [H]", "bond_dissociation_enthalpy_kcal_per_mol": 98.2}
{"bond": "C-H", "radicals_formed": "CN(C)C(F)C[CH]C(=O)O + [H]", "bond_dissociation_enthalpy_kcal_per_mol": 94.9}
{"bond": "C-H", "radicals_formed": "[CH2]N(C)C(F)CCC(=O)O + [H]", "bond_dissociation_enthalpy_kcal_per_mol": 94.1}
{"bond": "C-C", "radicals_formed": "[CH2]CC(F)N(C)C + O=[C]O", "bond_dissociation_enthalpy_kcal_per_mol": 93.5}
{"bond": "C-C", "radicals_formed": "CN(C)[CH]F + [CH2]CC(=O)O", "bond_dissociation_enthalpy_kcal_per_mol": 90.2}
{"bond": "C-C", "radicals_formed": "[CH2]C(F)N(C)C + [CH2]C(=O)O", "bond_dissociation_enthalpy_kcal_per_mol": 87.5}
{"bond": "C-N", "radicals_formed": "C[N]C + O=C(O)CC[CH]F", "bond_dissociation_enthalpy_kcal_per_mol": 87.5}
{"bond": "C-N", "radicals_formed": "[CH3] + C[N]C(F)CCC(=O)O", "bond_dissociation_enthalpy_kcal_per_mol": 81.4}

CN(C)C(F)COC(F)(F)F:

{"bond": "C-F", "radicals_formed": "CN(C)C(F)CO[C](F)F + [F]", "bond_dissociation_enthalpy_kcal_per_mol": 128.3}
{"bond": "C-F", "radicals_formed": "CN(C)[CH]COC(F)(F)F + [F]", "bond_dissociation_enthalpy_kcal_per_mol": 108.5}
{"bond": "C-O", "radicals_formed": "CN(C)C(F)C[O] + F[C](F)F", "bond_dissociation_enthalpy_kcal_per_mol": 104.5}
{"bond": "C-H", "radicals_formed": "CN(C)C(F)[CH]OC(F)(F)F + [H]", "bond_dissociation_enthalpy_kcal_per_mol": 99.2}
{"bond": "C-O", "radicals_formed": "[CH2]C(F)N(C)C + [O]C(F)(F)F", "bond_dissociation_enthalpy_kcal_per_mol": 97.1}
{"bond": "C-H", "radicals_formed": "CN(C)[C](F)COC(F)(F)F + [H]", "bond_dissociation_enthalpy_kcal_per_mol": 95.8}
{"bond": "C-H", "radicals_formed": "[CH2]N(C)C(F)COC(F)(F)F + [H]", "bond_dissociation_enthalpy_kcal_per_mol": 95.0}
{"bond": "C-C", "radicals_formed": "CN(C)[CH]F + [CH2]OC(F)(F)F", "bond_dissociation_enthalpy_kcal_per_mol": 88.1}
{"bond": "C-N", "radicals_formed": "C[N]C + F[CH]COC(F)(F)F", "bond_dissociation_enthalpy_kcal_per_mol": 86.8}
{"bond": "C-N", "radicals_formed": "[CH3] + C[N]C(F)COC(F)(F)F", "bond_dissociation_enthalpy_kcal_per_mol": 81.4}